Computed conformers (gas phase, atoms numbered as in the SMILES, hydrogens last, ±0.4 kJ/mol)

C=CCC(=O)/C=C\[C@H](O)CO:

conformer: shape, energy above the lowest (kJ/mol)
1: C1-C2-C3-C4 -116°; C2-C3-C4-O5 -116°; C3-C4-C6-C7 -163°; C6-C7-C8-O9 -70°; C7-C8-O9-H20 68°; hydrogen bond O9-H···O5 1.93 Å, 0.0
2: C1-C2-C3-C4 16°; C2-C3-C4-O5 -110°; C3-C4-C6-C7 -163°; C6-C7-C8-O9 -70°; C7-C8-O9-H20 68°; hydrogen bond O9-H···O5 1.93 Å, 3.2
3: C1-C2-C3-C4 -117°; C2-C3-C4-O5 -111°; C3-C4-C6-C7 177°; C6-C7-C8-O9 41°; C7-C8-O9-H20 -52°; hydrogen bond O9-H···O5 1.76 Å; hydrogen bond O11-H···O9 2.25 Å, 4.0
4: C1-C2-C3-C4 -117°; C2-C3-C4-O5 -104°; C3-C4-C6-C7 167°; C6-C7-C8-O9 -157°; C7-C8-O9-H20 -163°; hydrogen bond O9-H···O11 2.27 Å, 4.7
5: C1-C2-C3-C4 -127°; C2-C3-C4-O5 -3°; C3-C4-C6-C7 167°; C6-C7-C8-O9 -158°; C7-C8-O9-H20 -163°; hydrogen bond O9-H···O11 2.26 Å, 5.1

CC(C)[C@H]1CC[C@H]([S@](C)=O)C1=O:

1: C1-C2-C4-C5 65°; C6-C7-S8-C9 167°, 0.0
2: C1-C2-C4-C5 66°; C6-C7-S8-C9 64°, 1.5
3: C1-C2-C4-C5 46°; C6-C7-S8-C9 167°, 2.5
4: C1-C2-C4-C5 179°; C6-C7-S8-C9 167°, 3.8
5: C1-C2-C4-C5 163°; C6-C7-S8-C9 166°, 3.9

CC(C)[C@H]1CC[C@H]([S@@](C)=O)C1=O:

1: C1-C2-C4-C5 170°; C6-C7-S8-C9 -180°, 0.0
2: C1-C2-C4-C5 -67°; C6-C7-S8-C9 179°, 3.0
3: C1-C2-C4-C5 -60°; C6-C7-S8-C9 -74°, 8.3
4: C1-C2-C4-C5 46°; C6-C7-S8-C9 -73°, 10.2
5: C1-C2-C4-C5 -72°; C6-C7-S8-C9 -73°, 12.0

CC(C)[C@H]1CC[C@@H]([S@@](C)=O)C1=O:

1: C1-C2-C4-C5 66°; C6-C7-S8-C9 -166°, 0.0
2: C1-C2-C4-C5 46°; C6-C7-S8-C9 -166°, 3.4
3: C1-C2-C4-C5 -72°; C6-C7-S8-C9 -165°, 3.6
4: C1-C2-C4-C5 -60°; C6-C7-S8-C9 -77°, 6.8